Computed conformers (isolated molecules, atoms numbered as in the SMILES, hydrogens last, ±0.4 kJ/mol)

CN(c1ccccc1)C1CCCC1:

conformer,shape,relative energy (kJ/mol)
1,C1-N2-C3-C4 67°; C1-N2-C9-C10 -54°,0.00
2,C1-N2-C3-C4 -26°; C1-N2-C9-C10 -67°,0.32
3,C1-N2-C3-C4 -4°; C1-N2-C9-C10 -58°,0.92
4,C1-N2-C3-C4 -29°; C1-N2-C9-C10 -62°,2.90
5,C1-N2-C3-C4 -63°; C1-N2-C9-C10 50°,3.34

CC(=O)[C@H](CC#N)N=O:

conformer,shape,relative energy (kJ/mol)
1,C1-C2-C4-C5 -164°; C2-C4-C5-C6 71°; C2-C4-N8-O9 119°,0.00
2,C1-C2-C4-C5 -158°; C2-C4-C5-C6 73°; C2-C4-N8-O9 -86°,3.89
3,C1-C2-C4-C5 173°; C2-C4-C5-C6 173°; C2-C4-N8-O9 -99°,4.03
4,C1-C2-C4-C5 148°; C2-C4-C5-C6 -63°; C2-C4-N8-O9 -97°,9.32
5,C1-C2-C4-C5 114°; C2-C4-C5-C6 -58°; C2-C4-N8-O9 -113°,9.46

NC(=O)c1c[nH]c2cc(S)ccc12:

conformer,shape,relative energy (kJ/mol)
1,H14-N1-C2-O3 -156°; N1-C2-C4-C5 -163°; C8-C9-S10-H19 -140°,0.00
2,H14-N1-C2-O3 -11°; N1-C2-C4-C5 14°; C8-C9-S10-H19 149°,0.76
3,H14-N1-C2-O3 -157°; N1-C2-C4-C5 -164°; C8-C9-S10-H19 -42°,1.38

C=C(C)/C=C/CNC(C)=O:

conformer,shape,relative energy (kJ/mol)
1,C1-C2-C4-C5 179°; C4-C5-C6-N7 -120°; C5-C6-N7-C8 -92°; C6-N7-C8-C9 175°,0.00
2,C1-C2-C4-C5 -179°; C4-C5-C6-N7 -119°; C5-C6-N7-C8 -99°; C6-N7-C8-C9 176°,0.03
3,C1-C2-C4-C5 -179°; C4-C5-C6-N7 8°; C5-C6-N7-C8 -110°; C6-N7-C8-C9 -180°,2.34
4,C1-C2-C4-C5 -180°; C4-C5-C6-N7 -107°; C5-C6-N7-C8 84°; C6-N7-C8-C9 -175°,3.84
5,C1-C2-C4-C5 -180°; C4-C5-C6-N7 2°; C5-C6-N7-C8 -80°; C6-N7-C8-C9 -15°,7.73